Reaction enthalpies from bond strengths (computed, gas phase, 298.15 K, bond dissociation enthalpies in kJ/mol, machine-learned potential, ±2 kJ/mol)

O=C(O)CCCCS + BrBr (bromine) → SCBr + O=C(O)CCCBr: ΔH -20.5 kJ/mol
  broken: C-C in O=C(O)CCCCS 349.1, Br-Br in BrBr (bromine) 192.5
  formed: C-Br in SCBr 260.7, C-Br in O=C(O)CCCBr 301.4